Geometry (calculated, gas phase, Å, at the energy minimum)

23
C6H8BNO5S2
H 1.6852 0.0778 -1.9993
H -3.7780 0.0332 0.0097
O -0.1765 -3.5459 -1.9524
S 0.4893 -2.3476 -1.5488
H 0.5244 4.0290 1.9167
H 0.7960 -3.1287 0.6423
C 1.4422 -2.6774 -0.1050
B 0.6957 0.9962 -0.6031
H -0.4657 3.1569 3.1213
C -2.7601 -0.2048 -0.2590
O 1.3337 -1.6509 -2.4835
H 1.8726 -1.7467 0.2563
N -1.7854 0.6577 -0.2053
O 0.2454 0.9102 2.0920
C -0.2362 3.2668 2.0680
H -1.1262 3.5701 1.5191
S -2.3468 -1.7758 -0.8014
C -0.7355 -1.2296 -0.9919
C -0.5990 0.0893 -0.6229
C 0.2371 1.9642 1.5127
O 0.7102 2.0897 0.2484
H 2.2223 -3.3703 -0.4135
O 1.7553 0.8368 -1.4005

Structure: CC(=O)OB(O)c1ncsc1S(C)(=O)=O

26
C9H14O3
C -1.6392 -0.8752 -0.0300
C 0.2418 2.4826 -0.2629
O 1.1644 -1.5922 0.6750
H 0.3049 0.7958 1.0444
H 1.3882 -1.9148 -1.3584
C 1.1865 -2.9796 0.9541
H 0.6716 3.2936 1.6552
C 0.7887 -1.3183 -0.6639
H -1.4504 -1.1174 1.0185
H 0.7695 0.4016 -1.9442
H -0.1004 4.4376 0.5339
C 0.9849 0.1695 -0.9001
H 2.0302 0.4205 -0.7206
O -1.0318 -2.5021 -1.6864
C 0.0698 0.9965 -0.0040
O 0.6085 2.8995 -1.3396
C -0.0864 3.4089 0.8791
H 0.1932 -3.4277 0.8625
C -0.6802 -1.6731 -0.8771
H 1.5367 -3.0903 1.9758
H 1.8662 -3.5016 0.2762
H -2.6563 -1.1643 -0.2848
H -1.6564 0.8847 -1.2805
C -1.3998 0.6230 -0.2509
H -1.0449 3.1470 1.3266
H -2.0591 1.1958 0.4022

Structure: CO[C@@H]1C[C@@H](C(C)=O)CCC1=O

17
C6H6FN3O
C 0.6264 0.1132 0.1689
F 3.0486 2.0133 2.6324
C 2.2020 1.3904 1.8180
H -1.0637 1.1024 1.0848
O -2.2223 -0.0601 -0.3565
H -1.0293 -1.8873 -2.7780
C 0.0061 0.9839 1.0826
C 0.8383 1.6497 1.9444
C -1.4148 -0.7087 -0.9909
H 0.4759 2.3417 2.6884
H -2.6900 -1.2798 -2.5830
N -0.0606 -0.6438 -0.7781
C -1.8252 -1.6824 -2.0657
H 0.5473 -1.2106 -1.3464
H -2.1179 -2.6177 -1.5904
N 2.7412 0.5745 0.9559
N 1.9379 -0.0786 0.1135

Structure: CC(=O)Nc1ccc(F)nn1

23
C8H11ClN2S
C -1.7229 -1.0681 0.3902
C -1.8278 0.6638 -1.0182
S 3.0883 0.3097 -0.8830
H 1.7076 2.2679 -0.6065
C 1.0425 0.7143 0.7796
H 1.6070 1.2501 1.5479
H -3.0958 -0.3189 -2.5188
H -1.6357 1.6648 -1.3624
Cl -3.2391 -2.9697 -0.8896
N 1.3724 -0.6980 0.9129
H 0.7968 -1.2240 0.2618
N -1.3229 0.2275 0.1768
H -0.6640 0.7011 2.0747
H -0.6503 2.0328 0.9179
H -1.4465 -1.6062 1.2789
H 3.3998 -0.5549 1.3633
C -2.5615 -0.3508 -1.5865
C 1.5301 1.1940 -0.5945
H 2.9770 -1.8611 0.2342
C -0.4359 0.9723 1.0453
H 0.8122 0.9362 -1.3720
C 2.7557 -0.8423 0.5360
C -2.4871 -1.4407 -0.6880

Structure: Clc1ccn(C[C@@H]2CSCN2)c1

38
C12H23N3
H 2.5658 -0.2951 -1.5810
N 0.7589 1.7073 -0.7853
H -1.3441 -3.6079 2.1783
C -1.5294 -0.3120 2.9596
H 0.6506 0.0136 2.8710
H 0.6731 -2.1560 1.1656
C -0.1376 -0.4414 2.2698
H 1.6971 -1.0050 -3.6932
H 1.7858 0.2753 0.4347
H 0.7135 2.6894 -3.0898
C -2.3417 0.5562 1.9891
H -1.6501 1.8101 0.4791
H -0.6499 -0.3465 0.1862
H 3.2496 -0.2035 -3.9843
C 0.9764 1.0170 0.4856
H -3.1376 -1.8046 3.0323
H 0.6315 -2.3624 2.9136
N -1.3152 1.3295 1.3034
N 2.2749 0.4299 -2.2235
H 0.2296 0.0164 -1.8287
C -0.2930 0.3488 0.9668
H -1.4486 0.1930 3.9202
H -3.0523 1.2075 2.4958
H 1.2605 1.7589 1.2323
H -0.5141 1.4982 -3.4814
H -1.7713 -2.1444 4.0890
C -2.0515 -1.7460 3.1118
C 1.4775 1.0549 -4.3239
H 2.1718 1.8192 -4.6662
C 0.5394 1.6251 -3.2423
H 0.9416 0.6774 -5.1920
H -1.7786 -2.3310 1.0477
C 2.2424 -0.0554 -3.5998
C 0.9006 0.8772 -1.9541
H -2.9051 -0.0961 1.3034
C 0.0900 -1.9431 2.0635
H 1.4115 2.4763 -0.8731
C -1.3219 -2.5307 2.0199

Structure: C1CN[C@@H](NC[C@@H]2NC[C@H]3CCC[C@H]32)C1